Effects of one substituent, computed (isolated molecules, 298.15 K, machine-learned potential, ±0.02 eV)

Bond dissociation enthalpy:

substituent: molecule; product; bond dissociation enthalpy (eV)
H: O=Cc1ccc2ccccc2c1; O=Cc1[c]cc2ccccc2c1 + [H]; 4.919
isopropyl: CC(C)c1cccc2ccc(C=O)cc12; CC(C)c1cccc2c[c]c(C=O)cc12 + [H]; 4.951
acetoxy: CC(=O)Oc1cccc2ccc(C=O)cc12; CC(=O)Oc1cccc2c[c]c(C=O)cc12 + [H]; 4.951
methyl: Cc1cccc2ccc(C=O)cc12; Cc1cccc2c[c]c(C=O)cc12 + [H]; 4.952
trifluoromethyl: O=Cc1ccc2cccc(C(F)(F)F)c2c1; O=Cc1[c]cc2cccc(C(F)(F)F)c2c1 + [H]; 4.989
carbamoyl: NC(=O)c1cccc2ccc(C=O)cc12; NC(=O)c1cccc2c[c]c(C=O)cc12 + [H]; 4.993
acetyl: CC(=O)c1cccc2ccc(C=O)cc12; CC(=O)c1cccc2c[c]c(C=O)cc12 + [H]; 4.994
methoxycarbonyl: COC(=O)c1cccc2ccc(C=O)cc12; COC(=O)c1cccc2c[c]c(C=O)cc12 + [H]; 4.995

bromo: CC(C)(CBr)C(=O)O; [CH2]C(C)(CBr)C(=O)O + [H]; 4.433
hydroxymethyl: CC(C)(CCO)C(=O)O; [CH2]C(C)(CCO)C(=O)O + [H]; 4.435
mercapto: CC(C)(CS)C(=O)O; [CH2]C(C)(CS)C(=O)O + [H]; 4.439
cyclopropyl: CC(C)(CC1CC1)C(=O)O; [CH2]C(C)(CC1CC1)C(=O)O + [H]; 4.439
formyl: CC(C)(CC=O)C(=O)O; [CH2]C(C)(CC=O)C(=O)O + [H]; 4.442
hydroxy: CC(C)(CO)C(=O)O; [CH2]C(C)(CO)C(=O)O + [H]; 4.444
benzyl: CC(C)(CCc1ccccc1)C(=O)O; [CH2]C(C)(CCc1ccccc1)C(=O)O + [H]; 4.447
acetyl: CC(=O)CC(C)(C)C(=O)O; [CH2]C(C)(CC(C)=O)C(=O)O + [H]; 4.454

Deprotonation enthalpy:

substituent: molecule; product; deprotonation enthalpy (eV)
nitro: O=[N+]([O-])CC#CCCl; O=[N+]([O-])[CH-]C#CCCl; 14.448
formyl: O=CCC#CCCl; O=C[CH-]C#CCCl; 14.786
methylsulfonyl: CS(=O)(=O)CC#CCCl; CS(=O)(=O)[CH-]C#CCCl; 14.825
carboxy: O=C(O)CC#CCCl; O=C(O)[CH-]C#CCCl; 14.842
acetyl: CC(=O)CC#CCCl; CC(=O)[CH-]C#CCCl; 14.932
methoxycarbonyl: COC(=O)CC#CCCl; COC(=O)[CH-]C#CCCl; 14.956